Interaction energies, calculated (gas phase, molecules kept rigid in the shapes that they have in contact, zero with the same shapes far apart, from a machine-learned potential, ±0.4 kJ/mol)

**CC#CC(C)C and hydrogen sulfide (S), C···S**

| distance (Å) | interaction energy (kJ/mol) |
| --- | --- |
| 3.36 | -6.8 |
| 3.56 | -12.8 |
| 3.76 | -14.1 |
| 3.96 | -13.3 |
| 4.16 | -11.7 |
| 4.46 | -8.9 |
| 4.76 | -6.5 |
| 5.26 | -3.8 |
| 5.76 | -2.3 |
| 6.76 | -0.9 |
| 7.76 | -0.4 |
| 9.76 | -0.1 |

**N-methylacetamide (CNC(C)=O) and fluoromethane (CF), N···F**

| distance (Å) | interaction energy (kJ/mol) |
| --- | --- |
| 2.62 | -5.6 |
| 2.82 | -15.2 |
| 3.02 | -17.3 |
| 3.22 | -16.2 |
| 3.42 | -14.1 |
| 3.72 | -10.9 |
| 4.02 | -8.2 |
| 4.52 | -5.1 |
| 5.02 | -3.3 |
| 6.02 | -1.6 |
| 7.02 | -0.9 |
| 9.02 | -0.4 |

**dimethyl sulfoxide (CS(C)=O) and acetylene (C#C), S···C**

| distance (Å) | interaction energy (kJ/mol) |
| --- | --- |
| 3.45 | -11.0 |
| 3.65 | -20.1 |
| 3.85 | -22.2 |
| 4.05 | -21.1 |
| 4.25 | -18.7 |
| 4.55 | -14.6 |
| 4.85 | -11.1 |
| 5.35 | -6.9 |
| 5.85 | -4.4 |
| 6.85 | -2.0 |
| 7.85 | -1.1 |
| 9.85 | -0.4 |

**N#CCC1=CC1 and pyridine (c1ccncc1), C···C**

| distance (Å) | interaction energy (kJ/mol) |
| --- | --- |
| 2.95 | -10.6 |
| 3.15 | -19.8 |
| 3.35 | -21.9 |
| 3.55 | -20.7 |
| 3.75 | -18.3 |
| 4.05 | -14.4 |
| 4.35 | -11.1 |
| 4.85 | -7.1 |
| 5.35 | -4.6 |
| 6.35 | -2.3 |
| 7.35 | -1.3 |
| 9.35 | -0.6 |

**NC[C@@H](N)O and fluorobenzene (Fc1ccccc1), C···C**

| distance (Å) | interaction energy (kJ/mol) |
| --- | --- |
| 3.16 | -7.8 |
| 3.36 | -15.1 |
| 3.56 | -16.8 |
| 3.76 | -15.8 |
| 3.96 | -13.9 |
| 4.26 | -10.7 |
| 4.56 | -8.1 |
| 5.06 | -5.0 |
| 5.56 | -3.2 |
| 6.56 | -1.4 |
| 7.56 | -0.8 |
| 9.56 | -0.3 |

**CC(C#N)C#N and ethylene (C=C), C···C**

| distance (Å) | interaction energy (kJ/mol) |
| --- | --- |
| 3.00 | -7.7 |
| 3.20 | -12.3 |
| 3.40 | -13.4 |
| 3.60 | -12.7 |
| 3.80 | -11.4 |
| 4.10 | -9.0 |
| 4.40 | -6.9 |
| 4.90 | -4.3 |
| 5.40 | -2.7 |
| 6.40 | -1.2 |
| 7.40 | -0.5 |
| 9.40 | -0.1 |